# Tautomers, calculated (gas phase, 298.15 K, machine-learned potential, ±0.3 kcal/mol)

tautomer A: tautomer B; ΔH (A to B) (kcal/mol); ΔG (A to B) (kcal/mol)
COC=CC(C)=O: C=C(O)C=COC; 12.1; 12.5